## Computed reaction enthalpies from bond strengths (gas phase, 298.15 K, bond dissociation enthalpies in kcal/mol, machine-learned potential, ±0.5 kcal/mol)

Oc1coc(O)n1 + water, O -> hydrogen peroxide, OO + Oc1ncco1; broken O-C in Oc1coc(O)n1 117.9, O-H in water, O 118.6; formed O-O in hydrogen peroxide, OO 50.1, C-H in Oc1ncco1 119.3; ΔH 236.5 - 169.4 = 67.1 kcal/mol

Oc1coc(S)n1 + water, O -> Oc1coc(O)n1 + hydrogen sulfide, S; broken C-S in Oc1coc(S)n1 93.8, O-H in water, O 118.6; formed C-O in Oc1coc(O)n1 121.9, S-H in hydrogen sulfide, S 90.9; ΔH 212.4 - 212.8 = -0.4 kcal/mol

Oc1nc(F)co1 + chloromethane, CCl -> methane, C + Oc1nc(F)c(Cl)o1; broken H-C in Oc1nc(F)co1 124.4, C-Cl in chloromethane, CCl 83.6; formed H-C in methane, C 104.7, C-Cl in Oc1nc(F)c(Cl)o1 102.5; ΔH 208.0 - 207.2 = 0.8 kcal/mol